Acidities, calculated (isolated molecules, 298.15 K, from a machine-learned potential, ±0.02 eV):

C[Si](C)(C)CC(=O)NCC#N:

{"ion_formed": "C[Si](C)(C)CC(=O)[N-]CC#N", "atom": "N", "deprotonation_enthalpy_ev": 14.880}
{"ion_formed": "C[Si](C)(C)[CH-]C(=O)NCC#N", "atom": "C", "deprotonation_enthalpy_ev": 15.357}
{"ion_formed": "C[Si](C)(C)CC(=O)N[CH-]C#N", "atom": "C", "deprotonation_enthalpy_ev": 15.506}

C[Si](C)(C)CC(=O)NCC1CO1:

{"ion_formed": "C[Si](C)(C)CC(=O)[N-]CC1CO1", "atom": "N", "deprotonation_enthalpy_ev": 15.320}
{"ion_formed": "C[Si](C)(C)[CH-]C(=O)NCC1CO1", "atom": "C", "deprotonation_enthalpy_ev": 15.698}